# Tautomeric equilibria, calculated (isolated molecules, 298.15 K, ±1.7 kJ/mol)

tautomer A,tautomer B,ΔH (A to B) (kJ/mol),ΔG (A to B) (kJ/mol),B at equilibrium (%)
N#Cc1c[nH]nn1,N#Cc1cnn[nH]1,5.8,5.6,9
N#Cc1c[nH]nn1,N#Cc1cn[nH]n1,-13.0,-12.8,>99
O=C(CC1CC1)NCS,OC(CC1CC1)=NCS,59.4,59.5,<1
O=C(CC1CC1)NCS,OC(=CC1CC1)NCS,94.9,95.7,<1
N#Cc1cc(C(N)=O)no1,N#Cc1cc(C(=N)O)no1,56.8,58.4,<1